Calculated reaction energies (isolated molecules, 298.15 K, ±0.5 to 1.1 kcal/mol):

reaction	type	heat of reaction (kcal/mol)
O=C(O)CC(=O)OBr + CN = CNC(=O)CC(=O)OBr + O	condensation of the acid with methylamine	-10.2
O=C(O)CC(=O)OBr + C = CCC(=O)OBr + O=CO	exchange of groups with methane	4.8
O=C(O)CC(=O)OBr + ClCl = O=C(O)C(Cl)C(=O)OBr + Cl	chlorination of a saturated carbon	-20.5
O=C(O)CC(=O)OBr = CC(=O)OBr + O=C=O	loss of carbon dioxide	-11.4
O=C(O)CC(=O)OBr + CO = COC(=O)CC(=O)OBr + O	esterification with methanol	-5.4
O=C(O)CC(=O)OBr + C = CC(=O)O + CC(=O)OBr	exchange of groups with methane	-2.3
CC(=O)ONC(=S)NC(C)(C)C + C = CC + CC(C)(C)NC(=S)NOC=O	exchange of groups with methane	10.8
CC(=O)ONC(=S)NC(C)(C)C + ClCl = CC(C)(C)NC(=S)NOC(=O)CCl + Cl	chlorination of a saturated carbon	-23.0
CC(=O)ONC(=S)NC(C)(C)C + ClCl = CC(=O)ONC(=S)NC(C)(C)CCl + Cl	chlorination of a saturated carbon	-28.5
C=C(COC=C[Si](C)(C)C)c1ccc(C#N)cc1 + Br = CC(Br)(COC=C[Si](C)(C)C)c1ccc(C#N)cc1	addition of hydrogen bromide to the C=C bond	-16.4
C=C(COC=C[Si](C)(C)C)c1ccc(C#N)cc1 + Cl = C[Si](C)(C)C=COCC(CCl)c1ccc(C#N)cc1	addition of hydrogen chloride to the C=C bond	-12.6
C=C(COC=C[Si](C)(C)C)c1ccc(C#N)cc1 + O = CC(O)(COC=C[Si](C)(C)C)c1ccc(C#N)cc1	addition of water to the C=C bond	-13.2
C=C(COC=C[Si](C)(C)C)c1ccc(C#N)cc1 + C=CC=C = C[Si](C)(C)C=COCC1(c2ccc(C#N)cc2)CC=CCC1	Diels-Alder reaction with 1,3-butadiene	-38.3
C=C(COC=C[Si](C)(C)C)c1ccc(C#N)cc1 + ClCl = C=C(COC=C[Si](C)(C)C)c1ccc(C#N)cc1Cl + Cl	chlorination of the aromatic ring	-27.4
C=C(COC=C[Si](C)(C)C)c1ccc(C#N)cc1 + ClCl = C=C(COC=C[Si](C)(C)C)c1ccc(C#N)c(Cl)c1 + Cl	chlorination of the aromatic ring	-27.4
C=C(COC=C[Si](C)(C)C)c1ccc(C#N)cc1 + [H][H] = C=C(COCC[Si](C)(C)C)c1ccc(C#N)cc1	hydrogenation of the C=C bond	-23.9
C=C(COC=C[Si](C)(C)C)c1ccc(C#N)cc1 + C=CC=C = C=C(COC1CC=CCC1[Si](C)(C)C)c1ccc(C#N)cc1	Diels-Alder reaction with 1,3-butadiene	-34.6
CC(CBr)C1CC1 + N = CC(CN)C1CC1 + Br	exchange of bromine for amino	6.0
CC(CBr)C1CC1 + ClCl = ClCC(CBr)C1CC1 + Cl	chlorination of a saturated carbon	-28.9
CC(CBr)C1CC1 = C=C(C)C1CC1 + Br	loss of hydrogen bromide	15.7
CC(CBr)C1CC1 + [H][H] = CC(C)C(C)CBr	opening of the three-membered ring with hydrogen	-36.1
CC(CBr)C1CC1 + Cl = CC(CCl)C1CC1 + Br	exchange of bromine for chlorine	2.2
CC(CBr)C1CC1 + C = CCBr + CCC1CC1	exchange of groups with methane	5.0
CC(CBr)C1CC1 + [H][H] = CCCC(C)CBr	opening of the three-membered ring with hydrogen	-35.7
CC(CBr)C1CC1 + ClCl = CC(C(Cl)Br)C1CC1 + Cl	chlorination of a saturated carbon	-27.0
CC(C)C1CC1c1ccc(N)cc1 + ClCl = CC(CCl)C1CC1c1ccc(N)cc1 + Cl	chlorination of a saturated carbon	-29.0
CC(C)C1CC1c1ccc(N)cc1 + O[N+](=O)[O-] = CC(C)C1CC1c1ccc(N)cc1[N+](=O)[O-] + O	nitration of the aromatic ring with nitric acid	-28.9
CC(C)C1CC1c1ccc(N)cc1 + ClCl = CC(C)C1CC1c1ccc(N)c(Cl)c1 + Cl	chlorination of the aromatic ring	-30.8
CC(C)C1CC1c1ccc(N)cc1 + [H][H] = CC(C)C(C)Cc1ccc(N)cc1	opening of the three-membered ring with hydrogen	-33.3
CC(C)C1CC1c1ccc(N)cc1 + ClCl = CC(C)(Cl)C1CC1c1ccc(N)cc1 + Cl	chlorination of a saturated carbon	-32.7
CC(C)C1CC1c1ccc(N)cc1 + C = CC1CC1c1ccc(N)cc1 + CCC	exchange of groups with methane	5.2
CC(C)C1CC1c1ccc(N)cc1 + ClCl = CC(C)C1CC1c1ccc(N)cc1Cl + Cl	chlorination of the aromatic ring	-29.7
CC(C)C1CC1c1ccc(N)cc1 + O[N+](=O)[O-] = CC(C)C1CC1c1ccc(N)c([N+](=O)[O-])c1 + O	nitration of the aromatic ring with nitric acid	-32.9
C#CC1CCC(O)CC1 + C = C#C + CC1CCC(O)CC1	exchange of groups with methane	6.6
C#CC1CCC(O)CC1 + ClCl = C#CC1(Cl)CCC(O)CC1 + Cl	chlorination of a saturated carbon	-29.6
C#CC1CCC(O)CC1 = C#CC1CC=CCC1 + O	loss of water	10.6
C#CC1CCC(O)CC1 = C#CC1CCC(=O)CC1 + [H][H]	loss of hydrogen from the alcohol	15.0
C#CC1CCC(O)CC1 + ClCl = C#CC1CCC(O)C(Cl)C1 + Cl	chlorination of a saturated carbon	-32.9
C#CC1CCC(O)CC1 + [H][H] = C=CC1CCC(O)CC1	hydrogenation of the C#C bond to C=C	-40.1